**Computed conformers (isolated molecules, atoms numbered as in the SMILES, hydrogens last, machine-learned potential, ±0.1 kcal/mol)**

Oc1cc(-c2ccccc2)ccn1

conformer,shape,ΔE (kcal/mol)
1,H14-O1-C2-C3 179°; C3-C4-C5-C6 37°,0.00
2,H14-O1-C2-C3 1°; C3-C4-C5-C6 141°,5.01

COC(=O)c1cccc(CF)c1

conformer,shape,ΔE (kcal/mol)
1,C1-O2-C3-O4 0°; O2-C3-C5-C6 0°; C8-C9-C10-F11 1°,0.00
2,C1-O2-C3-O4 0°; O2-C3-C5-C6 -180°; C8-C9-C10-F11 -77°,0.11
3,C1-O2-C3-O4 0°; O2-C3-C5-C6 179°; C8-C9-C10-F11 -1°,0.16
4,C1-O2-C3-O4 0°; O2-C3-C5-C6 180°; C8-C9-C10-F11 -180°,0.32
5,C1-O2-C3-O4 0°; O2-C3-C5-C6 -1°; C8-C9-C10-F11 180°,0.57